Computed enthalpies of isomers of C9H8FNO3 (gas phase, 298.15 K, from a machine-learned potential, ±1 kJ/mol)

| isomer | relative enthalpy (kJ/mol) |
| --- | --- |
| O=C(CF)O/N=C\Oc1ccccc1 | 0.2 |
| O=C(CF)O/N=C/Oc1ccccc1 | 0.0 |